Computed positions (Å), a relaxed molecule. Atoms in the order of the SMILES, hydrogens last

C=C[C@H](OC/C=C\C(F)(F)F)Oc1ccccc1

Positions:
C1 -2.811 -0.553 1.830
C2 -2.567 0.062 0.676
C3 -1.288 0.762 0.325
O4 -0.815 0.375 -0.942
C5 -0.470 -1.004 -1.031
C6 0.066 -1.214 -2.407
C7 -0.093 -2.301 -3.158
C8 -0.885 -3.494 -2.728
F9 -2.203 -3.244 -2.678
F10 -0.535 -3.934 -1.510
F11 -0.712 -4.510 -3.579
O12 -0.352 0.518 1.341
C13 0.770 1.305 1.388
C14 1.557 1.147 2.527
C15 2.713 1.895 2.677
C16 3.094 2.807 1.695
C17 2.307 2.953 0.563
C18 1.144 2.203 0.392
H19 -2.068 -0.587 2.612
H20 -3.763 -1.029 2.009
H21 -3.315 0.096 -0.107
H22 -1.457 1.838 0.229
H23 0.303 -1.240 -0.294
H24 -1.336 -1.632 -0.823
H25 0.653 -0.394 -2.800
H26 0.348 -2.378 -4.140
H27 1.243 0.438 3.280
H28 3.316 1.769 3.565
H29 3.995 3.391 1.813
H30 2.597 3.652 -0.210
H31 0.563 2.303 -0.510

Bonds of each atom but hydrogen, with their lengths:
C1: C2 1.330, H19 1.079, H20 1.079
C2: C1 1.330, C3 1.500, H21 1.083
C3: C2 1.500, O4 1.407, O12 1.403, H22 1.093
O4: C3 1.407, C5 1.424
C5: O4 1.424, C6 1.492, H23 1.094, H24 1.090
C6: C5 1.492, C7 1.331, H25 1.082
C7: C6 1.331, C8 1.495, H26 1.079
C8: C7 1.495, F9 1.342, F10 1.342, F11 1.337
F9: C8 1.342
F10: C8 1.342
F11: C8 1.337
O12: C3 1.403, C13 1.371
C13: O12 1.371, C14 1.393, C18 1.392
C14: C13 1.393, C15 1.385, H27 1.081
C15: C14 1.385, C16 1.393, H28 1.081
C16: C15 1.393, C17 1.386, H29 1.080
C17: C16 1.386, C18 1.394, H30 1.082
C18: C13 1.392, C17 1.394, H31 1.078

Double bonds: C1=C2, C6=C7
Aromatic bonds: C13:C14, C13:C18, C14:C15, C15:C16, C16:C17, C17:C18

C3 [C@H]: H22, O4, O12 anticlockwise seen from C2
C6=C7 Z: C5 and C8 on the same side